Conformers (computed, isolated molecules, atoms numbered as in the SMILES, hydrogens last, machine-learned potential, ±0.4 kJ/mol)

O/C(=C\CF)Cc1ccc(C(F)(F)F)cc1:

conformer: shape | relative energy (kJ/mol)
1: H17-O1-C2-C3 -10°; C2-C3-C4-F5 31°; O1-C2-C6-C7 179°; C2-C6-C7-C8 -87°; C9-C10-C11-F12 156° | 0.0
2: H17-O1-C2-C3 0°; C2-C3-C4-F5 -1°; O1-C2-C6-C7 -180°; C2-C6-C7-C8 89°; C9-C10-C11-F12 151° | 0.2
3: H17-O1-C2-C3 0°; C2-C3-C4-F5 1°; O1-C2-C6-C7 -180°; C2-C6-C7-C8 89°; C9-C10-C11-F12 -31° | 0.2
4: H17-O1-C2-C3 14°; C2-C3-C4-F5 -37°; O1-C2-C6-C7 67°; C2-C6-C7-C8 91°; C9-C10-C11-F12 119° | 2.1
5: H17-O1-C2-C3 8°; C2-C3-C4-F5 -30°; O1-C2-C6-C7 -67°; C2-C6-C7-C8 85°; C9-C10-C11-F12 73° | 2.5

O/C(=C/Cl)CC1CC1:

1: H9-O1-C2-C3 3°; O1-C2-C5-C6 70°; C2-C5-C6-C7 153° | 0.0
2: H9-O1-C2-C3 3°; O1-C2-C5-C6 81°; C2-C5-C6-C7 -81° | 1.9
3: H9-O1-C2-C3 1°; O1-C2-C5-C6 86°; C2-C5-C6-C7 38° | 4.2
4: H9-O1-C2-C3 -171°; O1-C2-C5-C6 70°; C2-C5-C6-C7 152° | 5.4
5: H9-O1-C2-C3 172°; O1-C2-C5-C6 81°; C2-C5-C6-C7 50° | 5.8

O/C(=C\Cl)CC1CC1:

1: H9-O1-C2-C3 1°; O1-C2-C5-C6 -174°; C2-C5-C6-C7 -84° | 0.0
2: H9-O1-C2-C3 0°; O1-C2-C5-C6 64°; C2-C5-C6-C7 84° | 0.2
3: H9-O1-C2-C3 0°; O1-C2-C5-C6 79°; C2-C5-C6-C7 -29° | 5.4
4: H9-O1-C2-C3 -167°; O1-C2-C5-C6 -52°; C2-C5-C6-C7 158° | 14.6